Geometry (calculated, gas phase, Å, at the energy minimum):

19
C7H8O4
C 0.73 -0.48 -0.51
H 0.13 -0.68 -1.40
H 1.74 -0.85 -0.71
O -1.30 -1.64 3.17
C 0.14 -1.18 0.70
H 0.17 -2.27 0.58
H -3.40 -0.30 1.53
O -3.17 -0.70 2.39
H 2.11 2.12 -3.30
C -1.90 -1.09 2.29
C 1.33 1.88 -1.36
O -2.01 -0.32 0.06
C -1.29 -0.80 0.91
O 0.42 1.50 0.76
C 1.74 1.44 -2.55
C 0.80 1.02 -0.28
H 1.70 0.39 -2.81
H 0.69 -0.96 1.61
H 1.37 2.93 -1.10
SMILES: C=CC(=O)CCC(=O)C(=O)O

19
C7H9FO2
C -0.50 0.76 0.83
H 1.14 1.03 -0.49
C 0.08 0.79 -0.56
C -0.44 1.98 1.67
C 0.10 3.14 1.28
F -0.77 -3.22 -1.61
H 0.25 -0.51 -2.28
H 0.95 -3.74 -0.69
O -1.02 -0.25 1.27
H 0.12 3.99 1.93
C 0.67 -1.63 -0.53
H -0.40 1.59 -1.13
H -1.16 -0.83 -1.29
H -0.87 1.87 2.66
H -0.39 -3.23 0.37
C -0.11 -0.55 -1.25
O 1.69 -1.41 0.07
C 0.13 -3.04 -0.57
H 0.53 3.25 0.30
SMILES: C=CC(=O)CCC(=O)CF

23
C8H12O3
H -2.10 0.40 -0.45
H -1.71 -0.33 3.10
H 2.24 1.34 0.26
H 2.22 -0.32 0.81
C 2.45 -0.41 -1.91
C 2.28 -0.79 -3.17
H -3.44 1.49 -0.04
C -0.39 -0.54 1.46
H -0.30 1.42 0.63
H 3.11 -1.10 -3.79
C -2.94 0.57 0.23
H 0.61 1.20 2.10
H -2.34 -1.33 1.78
H -3.64 -0.26 0.16
C 0.36 0.73 1.15
O 0.15 -0.01 -1.49
H 3.43 -0.40 -1.45
H 1.29 -0.80 -3.60
C -1.80 -0.41 2.01
C 1.61 0.45 0.34
O -2.49 0.73 1.57
O 0.12 -1.64 1.37
C 1.29 0.00 -1.07
SMILES: C=CC(=O)CCC(=O)COC